**Calculated geometry (isolated molecules, Å, at the energy minimum)**

19
C6H8N2O3
H -0.3423 4.3555 0.4460
H -1.5038 4.2917 -0.9072
H 1.9999 -2.9346 -0.0526
H -0.6138 -3.1573 -1.3302
O -1.7483 1.7459 -0.5313
C 0.5029 -1.5556 0.5240
C -0.1926 -1.2264 1.6325
N 0.3979 -3.1880 -1.3417
C 0.9120 -2.8885 -0.0087
C -0.7937 2.4075 -0.2641
C 0.2852 0.5379 0.5445
H 0.6921 -2.4569 -1.9774
O -0.3361 0.1424 1.6625
C -0.5967 3.8689 -0.4925
H 0.5854 -3.6666 0.6805
H -0.6288 -1.7750 2.4447
O 0.3383 1.8679 0.3268
N 0.8072 -0.3828 -0.1775
H 0.2352 4.0140 -1.1783

Structure: CC(=O)Oc1nc(CN)co1

25
C7H14N2O2
O 1.0913 1.1788 1.2961
C 0.3896 0.4246 0.4089
H 0.4564 -0.8552 2.7316
H 2.7448 1.7855 0.1803
H -1.3280 -0.0631 -1.6831
N -2.0250 -2.4119 1.6053
H 1.6351 0.5312 -1.3057
H 0.3668 1.7285 -1.2684
C -0.5100 -0.6430 2.2705
H -2.6516 -3.1718 1.7889
N -0.3988 -0.4709 0.8330
H -0.0532 -1.2512 -1.7400
C 1.9669 2.1948 0.8225
H 2.4230 2.6202 1.7096
C -0.0563 0.1034 -3.4201
C 0.5796 0.6767 -1.0586
H -0.8889 0.2593 2.7546
H -0.6746 -0.5308 -4.0528
O -1.6365 -2.0679 3.8135
H -0.3041 1.1412 -3.6457
H -1.8075 -2.1097 0.6730
C -1.4450 -1.7776 2.6464
C -0.2806 -0.2060 -1.9473
H 0.9845 -0.0578 -3.7028
H 1.4221 2.9729 0.2902

Structure: CCC/C(=N/CC(N)=O)OC

25
C7H14N2O2
H 1.3216 -1.0685 2.1391
H -1.8927 -0.8990 -2.1222
H 0.3237 2.1045 0.3018
H -2.7102 0.1775 0.5948
N -0.4861 -0.6870 -0.4806
C 1.2879 2.1435 0.8106
O 0.7208 -0.8442 -3.8704
C 1.3846 1.0747 1.8898
H 2.0675 2.0118 0.0594
C 0.5477 -0.6993 -1.4992
C -2.4449 -0.6391 1.2637
C -0.0190 -0.8262 -2.9041
H 1.9705 -0.5472 0.5860
O -1.0958 -0.5101 1.6997
H -1.7974 -1.0099 -3.8724
H 2.3573 1.1314 2.3792
H 1.2356 -1.5386 -1.3752
C -0.1548 -0.5357 0.7342
H -2.5919 -1.5840 0.7445
C 1.2076 -0.3417 1.3345
H 1.1469 0.2133 -1.4970
H 0.6307 1.2479 2.6576
H -3.0457 -0.6026 2.1659
N -1.3633 -0.9111 -2.9747
H 1.3996 3.1396 1.2349

Structure: CCC/C(=N\CC(N)=O)OC